Reaction thermochemistry (computed, isolated molecules, 298.15 K, ±0.7 kcal/mol):

reaction	type	ΔH (kcal/mol)	Gibbs energy of reaction (kcal/mol)
CCC(C)(C)c1ccncc1 + chlorine (ClCl) → CC(Cl)C(C)(C)c1ccncc1 + hydrogen chloride (Cl)	chlorination of a saturated carbon	-30.6	-29.7
CCC(C)(C)c1ccncc1 + chlorine (ClCl) → CCC(C)(CCl)c1ccncc1 + hydrogen chloride (Cl)	chlorination of a saturated carbon	-28.0	-27.5
CCC(C)(C)c1ccncc1 + nitric acid (O[N+](=O)[O-]) → CCC(C)(C)c1ccnc([N+](=O)[O-])c1 + water (O)	nitration of the aromatic ring with nitric acid	-29.6	-28.1
CCC(C)(C)c1ccncc1 + chlorine (ClCl) → CCC(C)(C)c1ccnc(Cl)c1 + hydrogen chloride (Cl)	chlorination of the aromatic ring	-31.3	-30.6
CC(CS)C[N+](=O)[O-] + chlorine (ClCl) → CC(CS)C(Cl)[N+](=O)[O-] + hydrogen chloride (Cl)	chlorination of a saturated carbon	-24.7	-24.0
CC(CS)C[N+](=O)[O-] + chlorine (ClCl) → CC(Cl)(CS)C[N+](=O)[O-] + hydrogen chloride (Cl)	chlorination of a saturated carbon	-29.8	-28.7
CC(CS)C[N+](=O)[O-] + 3 hydrogen ([H][H]) → CC(CN)CS + 2 water (O)	reduction of the nitro group with hydrogen	-102.3	-99.2
CC(CS)C[N+](=O)[O-] + methane (C) → CCC[N+](=O)[O-] + CCS	exchange of groups with methane	4.7	1.7
C[Si](C)(C)C=CO[Si](C)(C)C + hydrogen bromide (Br) → C[Si](C)(C)OCC(Br)[Si](C)(C)C	addition of hydrogen bromide to the C=C bond	-12.1	-0.5
C[Si](C)(C)C=CO[Si](C)(C)C + hydrogen ([H][H]) → C[Si](C)(C)CCO[Si](C)(C)C	hydrogenation of the C=C bond	-23.7	-14.5
C[Si](C)(C)C=CO[Si](C)(C)C + water (O) → C[Si](C)(C)OCC(O)[Si](C)(C)C	addition of water to the C=C bond	-1.7	9.5
C[Si](C)(C)C=CO[Si](C)(C)C + chlorine (ClCl) → C[Si](C)(C=CO[Si](C)(C)C)CCl + hydrogen chloride (Cl)	chlorination of a saturated carbon	-26.5	-25.9
C#Cc1coc(Cl)n1 + chlorine (ClCl) → C#Cc1nc(Cl)oc1Cl + hydrogen chloride (Cl)	chlorination of the aromatic ring	-24.8	-24.4
C#Cc1coc(Cl)n1 + nitric acid (O[N+](=O)[O-]) → C#Cc1nc(Cl)oc1[N+](=O)[O-] + water (O)	nitration of the aromatic ring with nitric acid	-19.5	-18.4
C#Cc1coc(Cl)n1 + hydrogen ([H][H]) → C=Cc1coc(Cl)n1	hydrogenation of the C#C bond to C=C	-44.8	-35.8
C#Cc1coc(Cl)n1 + methane (C) → acetylene (C#C) + Cc1coc(Cl)n1	exchange of groups with methane	3.9	3.7